## Isomers of C7H9NO3S, calculated (gas phase, 298.15 K, ±0.9 kJ/mol)

isomer,enthalpy above the lowest of these (kJ/mol)
C=C/C=C(\C(N)=O)C(=O)[S@](C)=O,0
C=C/C=C(/C(N)=O)C(=O)[S@](C)=O,3